Deprotonation enthalpy by substituent, computed (isolated molecules, 298.15 K, ±0.03 eV)

| substituent | molecule | product | deprotonation enthalpy (eV) |
| --- | --- | --- | --- |
| methoxycarbonyl | COC(=O)CNc1cccc(C=O)c1 | COC(=O)[CH-]Nc1cccc(C=O)c1 | 15.420 |
| carbamoyl | NC(=O)CNc1cccc(C=O)c1 | NC(=O)[CH-]Nc1cccc(C=O)c1 | 15.553 |
| methylsulfonyl | CS(=O)(=O)CNc1cccc(C=O)c1 | CS(=O)(=O)[CH-]Nc1cccc(C=O)c1 | 15.392 |
| cyano | N#CCNc1cccc(C=O)c1 | N#C[CH-]Nc1cccc(C=O)c1 | 15.468 |
| formyl | O=CCNc1cccc(C=O)c1 | O=C[CH-]Nc1cccc(C=O)c1 | 14.984 |